# Computed conformers (isolated molecules, atoms numbered as in the SMILES, hydrogens last, ±0.4 kJ/mol)

## COC(=O)c1cc2ccc(CN)cc2o1

conformer,shape,ΔE (kJ/mol)
1,C1-O2-C3-O4 0°; O2-C3-C5-C6 -180°; C9-C10-C11-N12 -48°; C10-C11-N12-H24 -65°,0.0
2,C1-O2-C3-O4 0°; O2-C3-C5-C6 0°; C9-C10-C11-N12 154°; C10-C11-N12-H24 173°,0.5
3,C1-O2-C3-O4 0°; O2-C3-C5-C6 0°; C9-C10-C11-N12 -46°; C10-C11-N12-H24 -66°,0.5
4,C1-O2-C3-O4 0°; O2-C3-C5-C6 180°; C9-C10-C11-N12 -88°; C10-C11-N12-H24 58°,0.5
5,C1-O2-C3-O4 0°; O2-C3-C5-C6 0°; C9-C10-C11-N12 -87°; C10-C11-N12-H24 -58°,1.1

## COC(=O)c1cc2ccc(CO)cc2o1

conformer,shape,ΔE (kJ/mol)
1,C1-O2-C3-O4 0°; O2-C3-C5-C6 -179°; C9-C10-C11-O12 52°; C10-C11-O12-H24 55°,0.0
2,C1-O2-C3-O4 0°; O2-C3-C5-C6 0°; C9-C10-C11-O12 -51°; C10-C11-O12-H24 -56°,0.5
3,C1-O2-C3-O4 0°; O2-C3-C5-C6 180°; C9-C10-C11-O12 33°; C10-C11-O12-H24 -174°,4.8
4,C1-O2-C3-O4 0°; O2-C3-C5-C6 -1°; C9-C10-C11-O12 32°; C10-C11-O12-H24 -174°,5.3

## COC(=O)c1cc2ccc(N(C)C)cc2o1

conformer,shape,ΔE (kJ/mol)
1,C1-O2-C3-O4 0°; O2-C3-C5-C6 -179°; C9-C10-N11-C12 168°,0.0
2,C1-O2-C3-O4 0°; O2-C3-C5-C6 1°; C9-C10-N11-C12 21°,0.4

## COC(=O)c1cc2ccc(NC(C)=O)cc2o1

conformer,shape,ΔE (kJ/mol)
1,C1-O2-C3-O4 0°; O2-C3-C5-C6 -180°; C9-C10-N11-C12 -178°; C10-N11-C12-C13 178°,0.0
2,C1-O2-C3-O4 0°; O2-C3-C5-C6 0°; C9-C10-N11-C12 177°; C10-N11-C12-C13 -177°,1.3
3,C1-O2-C3-O4 0°; O2-C3-C5-C6 -179°; C9-C10-N11-C12 2°; C10-N11-C12-C13 178°,3.3
4,C1-O2-C3-O4 0°; O2-C3-C5-C6 0°; C9-C10-N11-C12 -2°; C10-N11-C12-C13 -178°,3.4

## COC(=O)c1ccc2cc(Br)oc2c1

conformer,shape,ΔE (kJ/mol)
1,C1-O2-C3-O4 0°; O2-C3-C5-C6 -179°,0.0
2,C1-O2-C3-O4 0°; O2-C3-C5-C6 -1°,0.4

## COC(=O)c1ccc2cc(C(C)=O)oc2c1

conformer,shape,ΔE (kJ/mol)
1,C1-O2-C3-O4 0°; O2-C3-C5-C6 180°; C9-C10-C11-C12 180°,0.0
2,C1-O2-C3-O4 0°; O2-C3-C5-C6 0°; C9-C10-C11-C12 180°,0.1
3,C1-O2-C3-O4 0°; O2-C3-C5-C6 180°; C9-C10-C11-C12 0°,5.7
4,C1-O2-C3-O4 0°; O2-C3-C5-C6 0°; C9-C10-C11-C12 0°,6.8